Isomers (computed, gas phase, 298.15 K)

C17H14S (±0.03 eV)

isomer,relative enthalpy (eV)
Sc1ccc2cccc(Cc3ccccc3)c2c1,0.000
CSc1ccc2cccc(-c3ccccc3)c2c1,0.002
Sc1cccc2ccc(Cc3ccccc3)cc12,0.010
c1ccc(Cc2cccc(-c3cccs3)c2)cc1,0.364
c1ccc(-c2cccc(Cc3cccs3)c2)cc1,0.377

C12H10F4OS (±0.012 eV)

isomer,relative enthalpy (eV)
C=C[C@@H](S/C=C\OC(F)(F)F)c1ccc(F)cc1,0.000
C=C[C@@H](S/C=C/OC(F)(F)F)c1ccc(F)cc1,0.016

C10H10N2 (±0.01 eV)

isomer,relative enthalpy (eV)
C/N=C/Cc1ccc(C#N)cc1,0.000
C/N=C\Cc1ccc(C#N)cc1,0.175

C11H21N (±0.01 eV)

isomer,relative enthalpy (eV)
C=C[C@@H]1CCCCC[C@@H](NC)C1,0.000
C=C[C@@H]1CCCCC[C@H](NC)C1,0.026